# Calculated enthalpies of homolysis (isolated molecules, 298.15 K, ±0.5 kcal/mol)

## CSCCc1cccc([N+](=O)[O-])c1

bond	radicals formed	enthalpy of homolysis (kcal/mol)
C-S	methyl radical, [CH3] + O=[N+]([O-])c1cccc(CC[S])c1	73.9
C-S	C[S] + [CH2]Cc1cccc([N+](=O)[O-])c1	73.6
C-C	[CH2]SC + [CH2]c1cccc([N+](=O)[O-])c1	70.6
C-C	[CH2]CSC + O=[N+]([O-])c1c[c]ccc1	103.3
C-H	[CH2]SCCc1cccc([N+](=O)[O-])c1 + hydrogen atom, [H]	93.6
C-H	CS[CH]Cc1cccc([N+](=O)[O-])c1 + hydrogen atom, [H]	92.9
C-H	CSC[CH]c1cccc([N+](=O)[O-])c1 + hydrogen atom, [H]	87.3
C-H	CSCCc1[c]ccc([N+](=O)[O-])c1 + hydrogen atom, [H]	113.5
C-H	CSCCc1c[c]cc([N+](=O)[O-])c1 + hydrogen atom, [H]	113.4
C-H	CSCCc1cc[c]c([N+](=O)[O-])c1 + hydrogen atom, [H]	115.8
C-H	CSCCc1[c]c([N+](=O)[O-])ccc1 + hydrogen atom, [H]	115.2
C-N	CSCCc1c[c]ccc1 + O=[N+][O-]	73.8

## CP(C)C[Si](C)(C)C1CCC1S(=O)(=O)c1ccc[nH]1

bond	radicals formed	enthalpy of homolysis (kcal/mol)
C-P	methyl radical, [CH3] + C[P]C[Si](C)(C)C1CCC1S(=O)(=O)c1ccc[nH]1	72.8
C-P	C[P]C + [CH2][Si](C)(C)C1CCC1S(=O)(=O)c1ccc[nH]1	73.9
C-Si	[CH2]P(C)C + C[Si](C)C1CCC1S(=O)(=O)c1ccc[nH]1	89.0
C-Si	C[Si](CP(C)C)C1CCC1S(=O)(=O)c1ccc[nH]1 + methyl radical, [CH3]	91.7
C-Si	C[Si](C)CP(C)C + O=S(=O)(c1ccc[nH]1)C1[CH]CC1	91.0
C-S	CP(C)C[Si](C)(C)C1[CH]CC1 + O=[S](=O)c1ccc[nH]1	75.2
C-S	CP(C)C[Si](C)(C)C1CCC1[S](=O)=O + [c]1ccc[nH]1	91.5
C-H	[CH2]P(C)C[Si](C)(C)C1CCC1S(=O)(=O)c1ccc[nH]1 + hydrogen atom, [H]	98.1
C-H	CP(C)[CH][Si](C)(C)C1CCC1S(=O)(=O)c1ccc[nH]1 + hydrogen atom, [H]	93.4
C-H	[CH2][Si](C)(CP(C)C)C1CCC1S(=O)(=O)c1ccc[nH]1 + hydrogen atom, [H]	101.0
C-H	CP(C)C[Si](C)(C)[C]1CCC1S(=O)(=O)c1ccc[nH]1 + hydrogen atom, [H]	92.8
C-H	CP(C)C[Si](C)(C)C1[CH]CC1S(=O)(=O)c1ccc[nH]1 + hydrogen atom, [H]	97.6
C-H	CP(C)C[Si](C)(C)C1C[CH]C1S(=O)(=O)c1ccc[nH]1 + hydrogen atom, [H]	99.6
C-H	CP(C)C[Si](C)(C)C1CC[C]1S(=O)(=O)c1ccc[nH]1 + hydrogen atom, [H]	97.2
C-H	CP(C)C[Si](C)(C)C1CCC1S(=O)(=O)c1[c]cc[nH]1 + hydrogen atom, [H]	120.2
C-H	CP(C)C[Si](C)(C)C1CCC1S(=O)(=O)c1c[c]c[nH]1 + hydrogen atom, [H]	119.6
C-H	CP(C)C[Si](C)(C)C1CCC1S(=O)(=O)c1cc[c][nH]1 + hydrogen atom, [H]	120.1
N-H	CP(C)C[Si](C)(C)C1CCC1S(=O)(=O)C1=CC=C[N]1 + hydrogen atom, [H]	98.5

## c1csc(-c2ccc(-c3ccncc3)o2)c1

bond	radicals formed	enthalpy of homolysis (kcal/mol)
C-C	[c]1cccs1 + [c]1ccc(-c2ccncc2)o1	132.7
C-C	[c]1ccc(-c2cccs2)o1 + [c]1ccncc1	128.0
C-H	[c]1csc(-c2ccc(-c3ccncc3)o2)c1 + hydrogen atom, [H]	115.7
C-H	[c]1ccc(-c2ccc(-c3ccncc3)o2)s1 + hydrogen atom, [H]	118.0
C-H	[c]1cc(-c2ccncc2)oc1-c1cccs1 + hydrogen atom, [H]	120.3
C-H	[c]1cc(-c2cccs2)oc1-c1ccncc1 + hydrogen atom, [H]	119.8
C-H	[c]1cnccc1-c1ccc(-c2cccs2)o1 + hydrogen atom, [H]	113.3
C-H	[c]1cc(-c2ccc(-c3cccs3)o2)ccn1 + hydrogen atom, [H]	107.4
C-H	[c]1ccsc1-c1ccc(-c2ccncc2)o1 + hydrogen atom, [H]	115.9

## CC(=O)NC(=O)C=CCO

bond	radicals formed	enthalpy of homolysis (kcal/mol)
C-C	methyl radical, [CH3] + O=[C]NC(=O)C=CCO	90.6
C-N	acetyl radical, C[C]=O + [NH]C(=O)C=CCO	99.9
C-N	CC([NH])=O + O=[C]C=CCO	100.0
C-C	CC(=O)N[C]=O + [CH]=CCO	100.2
C-C	[CH]=CC(=O)NC(C)=O + [CH2]O	99.8
C-O	[CH2]C=CC(=O)NC(C)=O + hydroxyl radical, [OH]	77.2
C-H	[CH2]C(=O)NC(=O)C=CCO + hydrogen atom, [H]	99.1
N-H	CC(=O)[N]C(=O)C=CCO + hydrogen atom, [H]	114.4
C-H	CC(=O)NC(=O)[C]=CCO + hydrogen atom, [H]	110.0
C-H	CC(=O)NC(=O)C=[C]CO + hydrogen atom, [H]	107.2
C-H	CC(=O)NC(=O)C=C[CH]O + hydrogen atom, [H]	76.4
O-H	CC(=O)NC(=O)C=CC[O] + hydrogen atom, [H]	105.5

## CC(=O)NC1CCCCC1O

bond	radicals formed	enthalpy of homolysis (kcal/mol)
C-C	methyl radical, [CH3] + O=[C]NC1CCCCC1O	89.3
C-N	acetyl radical, C[C]=O + [NH]C1CCCCC1O	96.7
C-N	CC([NH])=O + OC1[CH]CCCC1	99.2
C-O	CC(=O)NC1[CH]CCCC1 + hydroxyl radical, [OH]	98.3
C-H	[CH2]C(=O)NC1CCCCC1O + hydrogen atom, [H]	98.5
N-H	CC(=O)[N]C1CCCCC1O + hydrogen atom, [H]	107.2
C-H	CC(=O)N[C]1CCCCC1O + hydrogen atom, [H]	95.6
C-H	CC(=O)NC1[CH]CCCC1O + hydrogen atom, [H]	99.2
C-H	CC(=O)NC1C[CH]CCC1O + hydrogen atom, [H]	99.2
C-H	CC(=O)NC1CC[CH]CC1O + hydrogen atom, [H]	99.6
C-H	CC(=O)NC1CCC[CH]C1O + hydrogen atom, [H]	100.5
C-H	CC(=O)NC1CCCC[C]1O + hydrogen atom, [H]	93.2
O-H	CC(=O)NC1CCCCC1[O] + hydrogen atom, [H]	106.8

## NC(=O)C(N)C(=O)NCOc1ccccc1

bond	radicals formed	enthalpy of homolysis (kcal/mol)
C-N	amino radical, [NH2] + NC([C]=O)C(=O)NCOc1ccccc1	105.9
C-C	N[C]=O + N[CH]C(=O)NCOc1ccccc1	75.1
C-N	NC(=O)[CH]C(=O)NCOc1ccccc1 + amino radical, [NH2]	84.6
C-C	N[CH]C(N)=O + O=[C]NCOc1ccccc1	76.9
C-N	NC(=O)C(N)[C]=O + [NH]COc1ccccc1	104.7
C-N	[NH]C(=O)C(N)C(N)=O + [CH2]Oc1ccccc1	99.1
C-O	[CH2]NC(=O)C(N)C(N)=O + phenoxy radical, [O]c1ccccc1	62.4
C-O	NC(=O)C(N)C(=O)NC[O] + phenyl radical, [c]1ccccc1	101.9
N-H	[NH]C(=O)C(N)C(=O)NCOc1ccccc1 + hydrogen atom, [H]	114.4
C-H	N[C](C(N)=O)C(=O)NCOc1ccccc1 + hydrogen atom, [H]	79.6
N-H	[NH]C(C(N)=O)C(=O)NCOc1ccccc1 + hydrogen atom, [H]	101.4
N-H	NC(=O)C(N)C(=O)[N]COc1ccccc1 + hydrogen atom, [H]	111.9
C-H	NC(=O)C(N)C(=O)N[CH]Oc1ccccc1 + hydrogen atom, [H]	94.6
C-H	NC(=O)C(N)C(=O)NCOc1[c]cccc1 + hydrogen atom, [H]	113.2
C-H	NC(=O)C(N)C(=O)NCOc1c[c]ccc1 + hydrogen atom, [H]	112.3
C-H	NC(=O)C(N)C(=O)NCOc1cc[c]cc1 + hydrogen atom, [H]	113.6

## N=C(S)CCN

bond	radicals formed	enthalpy of homolysis (kcal/mol)
C-S	N=[C]CCN + sulfanyl radical, [SH]	75.6
C-C	N=[C]S + [CH2]CN	87.9
C-C	[CH2]C(=N)S + [CH2]N	76.1
C-N	[CH2]CC(=N)S + amino radical, [NH2]	86.6
N-H	[N]=C(S)CCN + hydrogen atom, [H]	92.0
S-H	N=C([S])CCN + hydrogen atom, [H]	84.7
C-H	N=C(S)[CH]CN + hydrogen atom, [H]	92.9
C-H	N=C(S)C[CH]N + hydrogen atom, [H]	91.7
N-H	[NH]CCC(=N)S + hydrogen atom, [H]	99.6

## N#Cn1nnnc1F

bond	radicals formed	enthalpy of homolysis (kcal/mol)
C-N	[C]#N + FC1=NN=N[N]1	101.8
C-F	N#Cn1[c]nnn1 + fluorine atom, [F]	128.7